Calculated positions (Å), relaxed positions (Å), forces (eV/Å, ±0.009) and work on the way back, half of force times distance (eV), distorted molecules. Atoms in the order of the SMILES, hydrogens last

# C=C[C@@H](O/C=C\CCO)C(C)(C)C

C1: at (2.343, 1.528, 0.403); relaxed (2.335, 1.474, 0.354); force (-7.020, -5.043, -3.561); work (0.251)
C2: at (1.729, 1.241, -0.766); relaxed (1.712, 1.318, -0.812); force (-0.965, 0.156, 0.528); work (0.002)
C3: at (0.467, 0.264, -1.074); relaxed (0.563, 0.380, -1.047); force (3.706, 1.834, 5.394); work (0.357)
O4: at (0.319, -0.573, 0.149); relaxed (0.373, -0.482, 0.075); force (2.477, -0.532, -2.729); work (0.144)
C5: at (1.417, -1.612, 0.153); relaxed (1.255, -1.520, 0.180); force (-5.378, 3.585, 3.168); work (0.643)
C6: at (1.404, -2.183, 1.333); relaxed (1.390, -2.200, 1.319); force (2.031, -1.734, -0.201); work (0.002)
C7: at (0.845, -1.881, 2.663); relaxed (0.667, -1.879, 2.597); force (-6.247, 2.617, -4.482); work (0.707)
C8: at (-0.783, -2.381, 2.668); relaxed (-0.770, -2.389, 2.629); force (3.400, -0.230, -7.634); work (0.172)
O9: at (-1.633, -1.622, 1.740); relaxed (-1.635, -1.641, 1.793); force (0.186, -0.870, 2.136); work (0.065)
C10: at (-0.755, 1.008, -1.259); relaxed (-0.780, 1.075, -1.335); force (-2.750, 3.246, -3.493); work (0.276)
C11: at (-1.306, 1.875, -0.127); relaxed (-1.269, 1.836, -0.104); force (2.822, -1.519, 1.934); work (0.104)
C12: at (-0.606, 1.969, -2.544); relaxed (-0.597, 2.044, -2.501); force (-0.414, 1.144, 0.107); work (0.043)
C13: at (-1.851, 0.107, -1.701); relaxed (-1.807, 0.016, -1.732); force (7.734, -8.415, 1.608); work (0.528)
H14: at (3.100, 2.035, 0.486); relaxed (3.160, 2.163, 0.453); force (7.644, 6.043, -0.054); work (0.617)
H15: at (2.253, 0.980, 1.234); relaxed (2.036, 0.915, 1.230); force (-1.372, -2.179, 3.055); work (0.214)
H16: at (2.081, 1.867, -1.564); relaxed (2.041, 1.882, -1.677); force (-0.157, -0.051, -0.771); work (0.046)
H17: at (0.831, -0.326, -1.842); relaxed (0.799, -0.244, -1.921); force (-0.138, -1.279, -1.931); work (0.026)
H18: at (1.947, -1.737, -0.707); relaxed (1.802, -1.765, -0.723); force (1.192, -0.624, -2.114); work (-0.061)
H19: at (1.995, -3.058, 1.235); relaxed (2.056, -3.050, 1.294); force (0.894, -0.978, 0.671); work (0.043)
H20: at (0.632, -0.764, 2.697); relaxed (0.643, -0.798, 2.756); force (1.046, -1.285, 0.884); work (0.054)
H21: at (1.258, -2.455, 3.364); relaxed (1.210, -2.320, 3.433); force (2.007, -1.316, 3.144); work (-0.029)
H22: at (-0.862, -3.452, 2.411); relaxed (-0.790, -3.446, 2.346); force (0.362, 0.342, -0.167); work (0.019)
H23: at (-1.082, -2.306, 3.569); relaxed (-1.167, -2.306, 3.641); force (-2.531, 1.201, 6.257); work (0.333)
H24: at (-1.148, -1.325, 0.975); relaxed (-1.116, -1.288, 1.064); force (0.786, -0.051, -0.182); work (0.004)
H25: at (-1.502, 1.123, 0.647); relaxed (-1.459, 1.163, 0.730); force (0.036, 0.363, 0.416); work (0.025)
H26: at (-0.500, 2.554, 0.293); relaxed (-0.540, 2.581, 0.213); force (-1.267, -0.431, -0.606); work (0.044)
H27: at (-2.256, 2.305, -0.295); relaxed (-2.201, 2.351, -0.343); force (-0.645, 0.854, -0.757); work (0.020)
H28: at (0.012, 2.885, -2.244); relaxed (0.032, 2.891, -2.229); force (-0.673, -1.267, -0.714); work (-0.016)
H29: at (-1.666, 2.382, -2.865); relaxed (-1.569, 2.436, -2.805); force (2.065, -0.938, 0.730); work (0.097)
H30: at (-0.165, 1.436, -3.443); relaxed (-0.153, 1.548, -3.366); force (-0.364, 0.659, 1.075); work (0.076)
H31: at (-2.663, 0.492, -1.920); relaxed (-2.762, 0.490, -1.955); force (-7.515, 4.062, -2.127); work (0.405)
H32: at (-2.078, -0.695, -0.830); relaxed (-1.972, -0.708, -0.935); force (0.475, 1.474, -2.142); work (0.128)
H33: at (-1.412, -0.490, -2.698); relaxed (-1.482, -0.525, -2.624); force (-1.426, 1.161, 2.561); work (0.124)

Sum of the work: 5.464 eV. Energy above the relaxed shape: 5.430 eV

# O=CC[C@@H](CCO)Cc1cccs1

O1: at (3.101, -2.384, 0.276); relaxed (3.101, -2.384, 0.276); force (0.004, -0.001, 0.011); work (0.000)
C2: at (2.373, -2.114, 1.208); relaxed (2.373, -2.114, 1.208); force (-0.017, 0.009, -0.018); work (0.000)
C3: at (0.887, -1.959, 1.087); relaxed (0.887, -1.959, 1.087); force (0.022, 0.010, -0.043); work (0.000)
C4: at (0.502, -0.496, 0.781); relaxed (0.502, -0.496, 0.781); force (-0.004, -0.004, 0.020); work (0.000)
C5: at (1.225, 0.106, -0.428); relaxed (1.225, 0.106, -0.428); force (0.035, -0.017, -0.020); work (0.000)
C6: at (0.905, -0.495, -1.790); relaxed (0.905, -0.495, -1.790); force (-0.001, -0.008, 0.022); work (0.000)
O7: at (1.158, -1.885, -1.895); relaxed (1.158, -1.885, -1.895); force (0.009, -0.001, 0.010); work (0.000)
C8: at (-1.026, -0.422, 0.646); relaxed (-1.026, -0.422, 0.646); force (0.024, -0.019, 0.063); work (0.000)
C9: at (-1.545, 0.960, 0.412); relaxed (-1.545, 0.960, 0.412); force (-0.055, 0.384, 0.075); work (0.000)
C10: at (-2.215, 1.438, -0.680); relaxed (-2.215, 1.438, -0.680); force (-0.016, 0.402, 0.189); work (0.000)
C11: at (-2.537, 2.821, -0.582); relaxed (-2.537, 2.821, -0.582); force (0.368, 1.299, 1.447); work (0.000)
C12: at (-2.111, 3.454, 0.614); relaxed (-2.102, 3.373, 0.587); force (0.361, -6.470, -2.783); work (0.301)
S13: at (-1.304, 2.216, 1.568); relaxed (-1.304, 2.216, 1.568); force (-0.232, 0.697, -0.077); work (0.000)
H14: at (2.812, -1.930, 2.203); relaxed (2.812, -1.930, 2.203); force (0.007, -0.002, 0.004); work (0.000)
H15: at (0.530, -2.602, 0.285); relaxed (0.530, -2.602, 0.285); force (0.000, 0.001, 0.009); work (0.000)
H16: at (0.423, -2.254, 2.029); relaxed (0.423, -2.254, 2.029); force (-0.018, -0.003, 0.027); work (0.000)
H17: at (0.785, 0.111, 1.649); relaxed (0.785, 0.111, 1.649); force (-0.005, -0.001, -0.004); work (0.000)
H18: at (0.974, 1.168, -0.478); relaxed (0.974, 1.168, -0.478); force (-0.006, 0.013, 0.005); work (0.000)
H19: at (2.305, 0.057, -0.267); relaxed (2.305, 0.057, -0.267); force (-0.014, 0.002, 0.003); work (0.000)
H20: at (-0.150, -0.363, -2.025); relaxed (-0.150, -0.363, -2.025); force (-0.012, 0.001, -0.007); work (0.000)
H21: at (1.472, 0.056, -2.546); relaxed (1.472, 0.056, -2.546); force (0.009, 0.009, -0.013); work (0.000)
H22: at (1.996, -2.081, -1.458); relaxed (1.996, -2.081, -1.458); force (-0.012, 0.003, -0.009); work (0.000)
H23: at (-1.475, -0.844, 1.549); relaxed (-1.475, -0.844, 1.549); force (0.002, 0.009, -0.009); work (0.000)
H24: at (-1.345, -1.053, -0.186); relaxed (-1.345, -1.053, -0.186); force (-0.007, 0.010, -0.006); work (0.000)
H25: at (-2.470, 0.815, -1.525); relaxed (-2.470, 0.815, -1.525); force (-0.025, 0.039, -0.028); work (0.000)
H26: at (-3.066, 3.376, -1.341); relaxed (-3.066, 3.376, -1.341); force (-0.033, -0.055, -0.097); work (0.000)
H27: at (-2.208, 4.390, 0.925); relaxed (-2.208, 4.390, 0.925); force (-0.385, 3.694, 1.231); work (0.000)

Sum of the work: 0.301 eV. Energy above the relaxed shape: 0.291 eV

# N[C@@H](CBr)c1ccc(F)cc1

N1: at (2.085, -1.040, -0.582); relaxed (2.085, -1.040, -0.582); force (0.022, -0.018, 0.013); work (0.000)
C2: at (1.429, -0.111, 0.326); relaxed (1.429, -0.111, 0.326); force (0.050, -0.044, -0.197); work (0.000)
C3: at (1.874, 1.304, 0.002); relaxed (1.874, 1.304, 0.002); force (0.006, 0.013, 0.006); work (0.000)
Br4: at (3.780, 1.550, 0.344); relaxed (3.780, 1.550, 0.344); force (-0.015, -0.003, 0.002); work (0.000)
C5: at (-0.074, -0.173, 0.157); relaxed (-0.074, -0.173, 0.157); force (1.605, -0.040, -0.198); work (0.000)
C6: at (-0.646, -0.365, -1.100); relaxed (-0.646, -0.365, -1.100); force (0.112, -0.021, -0.140); work (0.000)
C7: at (-2.027, -0.373, -1.257); relaxed (-2.027, -0.373, -1.257); force (-0.326, -0.218, -1.397); work (0.000)
C8: at (-2.822, -0.183, -0.141); relaxed (-2.822, -0.183, -0.141); force (-1.797, -1.206, -7.682); work (0.000)
F9: at (-4.157, -0.197, -0.286); relaxed (-4.157, -0.197, -0.286); force (0.483, 0.145, 0.881); work (0.000)
C10: at (-2.093, -0.031, 0.867); relaxed (-2.290, 0.010, 1.121); force (-10.021, 2.019, 12.034); work (2.557)
C11: at (-0.906, 0.013, 1.258); relaxed (-0.906, 0.013, 1.258); force (8.195, -0.128, -0.236); work (0.000)
H12: at (1.827, -1.991, -0.351); relaxed (1.827, -1.991, -0.351); force (0.005, 0.018, -0.012); work (0.000)
H13: at (3.089, -0.965, -0.481); relaxed (3.089, -0.965, -0.481); force (0.026, -0.006, 0.001); work (0.000)
H14: at (1.658, -0.299, 1.382); relaxed (1.658, -0.299, 1.382); force (0.000, -0.008, 0.029); work (0.000)
H15: at (1.367, 2.032, 0.626); relaxed (1.367, 2.032, 0.626); force (0.003, 0.012, -0.004); work (0.000)
H16: at (1.724, 1.527, -1.050); relaxed (1.724, 1.527, -1.050); force (0.001, -0.009, 0.007); work (0.000)
H17: at (-0.001, -0.519, -1.953); relaxed (-0.001, -0.519, -1.953); force (-0.016, 0.000, 0.034); work (0.000)
H18: at (-2.487, -0.524, -2.222); relaxed (-2.487, -0.524, -2.222); force (0.123, -0.033, -0.176); work (0.000)
H19: at (-2.947, 0.147, 1.966); relaxed (-2.947, 0.147, 1.966); force (2.084, -0.475, -2.950); work (0.000)
H20: at (-0.472, 0.158, 2.240); relaxed (-0.472, 0.158, 2.240); force (-0.541, -0.002, -0.016); work (0.000)

Sum of the work: 2.557 eV. Energy above the relaxed shape: 2.969 eV